## Bond dissociation enthalpies of C1COC2CNCC2C1 (computed, isolated molecules, 298.15 K, from a machine-learned potential, ±2 kJ/mol)

bond	radicals formed	bond dissociation enthalpy (kJ/mol)
C-H	[CH]1NCC2CCCOC12 + hydrogen atom, [H]	379
C-H	[CH]1NCC2OCCCC12 + hydrogen atom, [H]	383
N-H	C1COC2C[N]CC2C1 + hydrogen atom, [H]	384
C-H	[CH]1CCC2CNCC2O1 + hydrogen atom, [H]	403
C-H	C1COC2CNC[C]2C1 + hydrogen atom, [H]	406
C-H	C1CO[C]2CNCC2C1 + hydrogen atom, [H]	408
C-H	[CH]1CCOC2CNCC12 + hydrogen atom, [H]	409
C-H	[CH]1COC2CNCC2C1 + hydrogen atom, [H]	419